Enthalpies of homolysis (computed, isolated molecules, 298.15 K, ±0.5 kcal/mol):

CC(=O)C=CC[SiH3]

{"bond": "C-H", "radicals_formed": "CC(=O)[C]=CC[SiH3] + hydrogen atom, [H]", "enthalpy_of_homolysis_kcal_per_mol": 110.6}
{"bond": "C-H", "radicals_formed": "CC(=O)C=[C]C[SiH3] + hydrogen atom, [H]", "enthalpy_of_homolysis_kcal_per_mol": 106.6}
{"bond": "C-C", "radicals_formed": "[CH]=CC(C)=O + [CH2][SiH3]", "enthalpy_of_homolysis_kcal_per_mol": 99.7}
{"bond": "C-C", "radicals_formed": "acetyl radical, C[C]=O + [CH]=CC[SiH3]", "enthalpy_of_homolysis_kcal_per_mol": 97.1}
{"bond": "C-H", "radicals_formed": "[CH2]C(=O)C=CC[SiH3] + hydrogen atom, [H]", "enthalpy_of_homolysis_kcal_per_mol": 96.2}
{"bond": "Si-H", "radicals_formed": "CC(=O)C=CC[SiH2] + hydrogen atom, [H]", "enthalpy_of_homolysis_kcal_per_mol": 92.3}
{"bond": "C-H", "radicals_formed": "CC(=O)C=C[CH][SiH3] + hydrogen atom, [H]", "enthalpy_of_homolysis_kcal_per_mol": 84.1}
{"bond": "C-C", "radicals_formed": "methyl radical, [CH3] + O=[C]C=CC[SiH3]", "enthalpy_of_homolysis_kcal_per_mol": 83.8}
{"bond": "C-Si", "radicals_formed": "[CH2]C=CC(C)=O + [SiH3]", "enthalpy_of_homolysis_kcal_per_mol": 70.0}

COC(=O)c1cnc2c(P(C)C)noc2c1

{"bond": "C-H", "radicals_formed": "COC(=O)c1[c]c2onc(P(C)C)c2nc1 + hydrogen atom, [H]", "enthalpy_of_homolysis_kcal_per_mol": 115.4}
{"bond": "C-H", "radicals_formed": "COC(=O)c1[c]nc2c(P(C)C)noc2c1 + hydrogen atom, [H]", "enthalpy_of_homolysis_kcal_per_mol": 109.6}
{"bond": "C-C", "radicals_formed": "CO[C]=O + CP(C)c1noc2c[c]cnc12", "enthalpy_of_homolysis_kcal_per_mol": 107.5}
{"bond": "C-O", "radicals_formed": "methoxy radical, C[O] + CP(C)c1noc2cc([C]=O)cnc12", "enthalpy_of_homolysis_kcal_per_mol": 101.3}
{"bond": "C-H", "radicals_formed": "[CH2]OC(=O)c1cnc2c(P(C)C)noc2c1 + hydrogen atom, [H]", "enthalpy_of_homolysis_kcal_per_mol": 99.6}
{"bond": "C-H", "radicals_formed": "[CH2]P(C)c1noc2cc(C(=O)OC)cnc12 + hydrogen atom, [H]", "enthalpy_of_homolysis_kcal_per_mol": 98.6}
{"bond": "C-P", "radicals_formed": "COC(=O)c1cnc2[c]noc2c1 + C[P]C", "enthalpy_of_homolysis_kcal_per_mol": 93.6}
{"bond": "C-O", "radicals_formed": "methyl radical, [CH3] + CP(C)c1noc2cc(C([O])=O)cnc12", "enthalpy_of_homolysis_kcal_per_mol": 89.1}
{"bond": "C-P", "radicals_formed": "COC(=O)c1cnc2c([P]C)noc2c1 + methyl radical, [CH3]", "enthalpy_of_homolysis_kcal_per_mol": 72.7}

CP(C)C1C=CCCC1CF

{"bond": "C-F", "radicals_formed": "[CH2]C1CCC=CC1P(C)C + fluorine atom, [F]", "enthalpy_of_homolysis_kcal_per_mol": 113.0}
{"bond": "C-H", "radicals_formed": "CP(C)C1C=[C]CCC1CF + hydrogen atom, [H]", "enthalpy_of_homolysis_kcal_per_mol": 109.0}
{"bond": "C-H", "radicals_formed": "CP(C)C1[C]=CCCC1CF + hydrogen atom, [H]", "enthalpy_of_homolysis_kcal_per_mol": 108.5}
{"bond": "C-H", "radicals_formed": "CP(C)C1C=CCCC1[CH]F + hydrogen atom, [H]", "enthalpy_of_homolysis_kcal_per_mol": 99.6}
{"bond": "C-H", "radicals_formed": "CP(C)C1C=CC[CH]C1CF + hydrogen atom, [H]", "enthalpy_of_homolysis_kcal_per_mol": 98.1}
{"bond": "C-H", "radicals_formed": "[CH2]P(C)C1C=CCCC1CF + hydrogen atom, [H]", "enthalpy_of_homolysis_kcal_per_mol": 96.4}
{"bond": "C-H", "radicals_formed": "CP(C)C1C=CCC[C]1CF + hydrogen atom, [H]", "enthalpy_of_homolysis_kcal_per_mol": 94.8}
{"bond": "C-C", "radicals_formed": "CP(C)C1[CH]CCC=C1 + [CH2]F", "enthalpy_of_homolysis_kcal_per_mol": 88.7}
{"bond": "C-H", "radicals_formed": "CP(C)C1C=C[CH]CC1CF + hydrogen atom, [H]", "enthalpy_of_homolysis_kcal_per_mol": 82.9}
{"bond": "C-H", "radicals_formed": "CP(C)[C]1C=CCCC1CF + hydrogen atom, [H]", "enthalpy_of_homolysis_kcal_per_mol": 82.2}
{"bond": "C-P", "radicals_formed": "methyl radical, [CH3] + C[P]C1C=CCCC1CF", "enthalpy_of_homolysis_kcal_per_mol": 74.0}
{"bond": "C-P", "radicals_formed": "C[P]C + FCC1[CH]C=CCC1", "enthalpy_of_homolysis_kcal_per_mol": 56.0}

C=C(C=Cc1ccc(Cl)cc1)CO

{"bond": "C-C", "radicals_formed": "[CH]=CC(=C)CO + Clc1cc[c]cc1", "enthalpy_of_homolysis_kcal_per_mol": 117.8}
{"bond": "C-C", "radicals_formed": "C=[C]CO + [CH]=Cc1ccc(Cl)cc1", "enthalpy_of_homolysis_kcal_per_mol": 115.1}
{"bond": "C-H", "radicals_formed": "C=C(C=Cc1c[c]c(Cl)cc1)CO + hydrogen atom, [H]", "enthalpy_of_homolysis_kcal_per_mol": 114.2}
{"bond": "C-H", "radicals_formed": "[CH]=C(C=Cc1ccc(Cl)cc1)CO + hydrogen atom, [H]", "enthalpy_of_homolysis_kcal_per_mol": 112.5}
{"bond": "C-H", "radicals_formed": "C=C(C=Cc1[c]cc(Cl)cc1)CO + hydrogen atom, [H]", "enthalpy_of_homolysis_kcal_per_mol": 112.1}
{"bond": "O-H", "radicals_formed": "C=C(C=Cc1ccc(Cl)cc1)C[O] + hydrogen atom, [H]", "enthalpy_of_homolysis_kcal_per_mol": 105.4}
{"bond": "C-H", "radicals_formed": "C=C(C=[C]c1ccc(Cl)cc1)CO + hydrogen atom, [H]", "enthalpy_of_homolysis_kcal_per_mol": 104.2}
{"bond": "C-H", "radicals_formed": "C=C([C]=Cc1ccc(Cl)cc1)CO + hydrogen atom, [H]", "enthalpy_of_homolysis_kcal_per_mol": 102.8}
{"bond": "C-Cl", "radicals_formed": "C=C(C=Cc1cc[c]cc1)CO + chlorine atom, [Cl]", "enthalpy_of_homolysis_kcal_per_mol": 97.3}
{"bond": "C-H", "radicals_formed": "C=C([CH]O)C=Cc1ccc(Cl)cc1 + hydrogen atom, [H]", "enthalpy_of_homolysis_kcal_per_mol": 83.6}
{"bond": "C-C", "radicals_formed": "C=[C]C=Cc1ccc(Cl)cc1 + [CH2]O", "enthalpy_of_homolysis_kcal_per_mol": 83.5}
{"bond": "C-O", "radicals_formed": "[CH2]C(=C)C=Cc1ccc(Cl)cc1 + hydroxyl radical, [OH]", "enthalpy_of_homolysis_kcal_per_mol": 82.4}

O=C(O)c1cc(C2CC2)on1

{"bond": "C-C", "radicals_formed": "O=C(O)c1c[c]on1 + [CH]1CC1", "enthalpy_of_homolysis_kcal_per_mol": 123.5}
{"bond": "C-H", "radicals_formed": "O=C(O)c1[c]c(C2CC2)on1 + hydrogen atom, [H]", "enthalpy_of_homolysis_kcal_per_mol": 123.4}
{"bond": "O-H", "radicals_formed": "[O]C(=O)c1cc(C2CC2)on1 + hydrogen atom, [H]", "enthalpy_of_homolysis_kcal_per_mol": 111.5}
{"bond": "C-O", "radicals_formed": "O=[C]c1cc(C2CC2)on1 + hydroxyl radical, [OH]", "enthalpy_of_homolysis_kcal_per_mol": 109.9}
{"bond": "C-H", "radicals_formed": "O=C(O)c1cc(C2[CH]C2)on1 + hydrogen atom, [H]", "enthalpy_of_homolysis_kcal_per_mol": 109.7}
{"bond": "C-C", "radicals_formed": "O=[C]O + [c]1cc(C2CC2)on1", "enthalpy_of_homolysis_kcal_per_mol": 107.2}
{"bond": "C-H", "radicals_formed": "O=C(O)c1cc([C]2CC2)on1 + hydrogen atom, [H]", "enthalpy_of_homolysis_kcal_per_mol": 99.4}

CC(=O)CC1C(=O)NC1C(C)C

{"bond": "N-H", "radicals_formed": "CC(=O)CC1C(=O)[N]C1C(C)C + hydrogen atom, [H]", "enthalpy_of_homolysis_kcal_per_mol": 108.7}
{"bond": "C-H", "radicals_formed": "[CH2]C(C)C1NC(=O)C1CC(C)=O + hydrogen atom, [H]", "enthalpy_of_homolysis_kcal_per_mol": 101.9}
{"bond": "C-H", "radicals_formed": "CC(=O)C[C]1C(=O)NC1C(C)C + hydrogen atom, [H]", "enthalpy_of_homolysis_kcal_per_mol": 97.7}
{"bond": "C-H", "radicals_formed": "CC(=O)CC1[C](C(C)C)NC1=O + hydrogen atom, [H]", "enthalpy_of_homolysis_kcal_per_mol": 97.2}
{"bond": "C-H", "radicals_formed": "[CH2]C(=O)CC1C(=O)NC1C(C)C + hydrogen atom, [H]", "enthalpy_of_homolysis_kcal_per_mol": 96.5}
{"bond": "C-H", "radicals_formed": "C[C](C)C1NC(=O)C1CC(C)=O + hydrogen atom, [H]", "enthalpy_of_homolysis_kcal_per_mol": 95.9}
{"bond": "C-H", "radicals_formed": "CC(=O)[CH]C1C(=O)NC1C(C)C + hydrogen atom, [H]", "enthalpy_of_homolysis_kcal_per_mol": 93.2}
{"bond": "C-C", "radicals_formed": "CC(=O)CC1[CH]NC1=O + isopropyl radical, C[CH]C", "enthalpy_of_homolysis_kcal_per_mol": 88.9}
{"bond": "C-C", "radicals_formed": "C[CH]C1NC(=O)C1CC(C)=O + methyl radical, [CH3]", "enthalpy_of_homolysis_kcal_per_mol": 87.9}
{"bond": "C-C", "radicals_formed": "[CH2]C(C)=O + CC(C)C1[CH]C(=O)N1", "enthalpy_of_homolysis_kcal_per_mol": 86.1}
{"bond": "C-C", "radicals_formed": "methyl radical, [CH3] + CC(C)C1NC(=O)C1C[C]=O", "enthalpy_of_homolysis_kcal_per_mol": 85.4}
{"bond": "C-C", "radicals_formed": "acetyl radical, C[C]=O + [CH2]C1C(=O)NC1C(C)C", "enthalpy_of_homolysis_kcal_per_mol": 83.8}